Calculated geometry and vibrations (gas phase, Å, at the energy minimum)

CC(=O)C[C@H](C)[C@@](Cl)(Oc1cnc(NN)cc1O)N(C)C#N, C13H18ClN5O3:

40
C13H18ClN5O3
O 0.885 -0.465 -0.184
H -1.045 -1.629 0.892
C 1.197 -2.198 -1.704
H -1.237 3.136 4.852
Cl 0.263 1.956 -1.024
C 0.344 0.718 0.287
H 1.438 -3.768 -3.125
H -0.704 -0.774 2.429
C 1.295 1.201 1.394
H -2.179 -2.498 -5.590
C -1.278 -0.764 1.505
N -0.807 -3.384 -4.503
N -2.139 -3.287 -4.957
H 0.274 3.133 1.434
O 2.362 -2.453 -1.074
N -1.212 -1.674 -2.990
C -1.843 1.491 0.925
H -1.649 3.620 3.190
C -0.834 3.370 3.872
O -0.222 1.069 3.794
C -0.820 -0.927 -1.942
C 0.778 2.444 2.114
H 2.459 -1.810 -0.364
N -2.590 2.367 1.093
H -2.337 -0.775 1.743
C -0.115 2.178 3.312
C 2.708 1.430 0.868
H -0.171 4.232 3.927
H 1.633 3.002 2.508
H 1.309 0.382 2.118
H 3.380 1.592 1.710
H 2.747 2.310 0.227
H -0.487 -4.337 -4.509
C -0.415 -2.655 -3.392
C 0.807 -2.965 -2.773
C 0.366 -1.146 -1.278
N -1.022 0.459 0.728
H -2.722 -3.025 -4.167
H -1.490 -0.136 -1.646
H 3.075 0.580 0.299

Frequencies (harmonic, cm-1): 14, 38, 46, 57, 75, 103, 113, 116, 131, 139, 140, 143, 160, 178, 193, 198, 204, 231, 238, 251, 260, 270, 308, 327, 343, 370, 385, 426, 436, 451, 462, 467, 488, 505, 526, 533, 548, 563, 618, 629, 662, 691, 706, 744, 810, 820, 822, 844, 853, 867, 922, 932, 951, 981, 999, 1016, 1028, 1083, 1105, 1121, 1142, 1156, 1159, 1184, 1198, 1204, 1216, 1234, 1247, 1272, 1308, 1324, 1337, 1341, 1358, 1376, 1381, 1392, 1408, 1417, 1456, 1462, 1468, 1477, 1488, 1499, 1502, 1513, 1515, 1520, 1540, 1636, 1685, 1714, 1769, 2276, 3034, 3043, 3050, 3056, 3064, 3088, 3117, 3126, 3139, 3153, 3164, 3165, 3204, 3227, 3463, 3544, 3614, 3791
Zero-point energy: 830.5 kJ/mol
Entropy at 298.15 K (vibrations below 60 cm^-1 counted as 60): 666.0 J/(mol K)
Rotational constants (GHz): 0.549, 0.150, 0.138

CC(=O)C[C@H](C)[C@]12CCCC[C@H]1CCO2, C13H22O2:

37
C13H22O2
C 0.556 -0.522 0.932
C 4.299 -1.086 -0.034
H 5.205 -0.888 0.531
C 0.315 -1.776 1.767
H -0.301 -1.362 -1.479
C 1.762 -0.723 0.022
C -1.616 1.323 1.792
H 1.807 0.027 -0.774
H 0.387 1.511 -0.862
C -0.577 1.359 -0.374
H -3.200 -0.512 -1.142
H 0.259 2.359 1.380
H -1.036 0.538 -3.019
H -0.565 -1.657 2.396
H -2.516 -1.417 -2.485
C 3.092 -0.635 0.749
H -1.172 1.156 2.776
H 4.337 -0.575 -0.996
H 1.176 -1.968 2.406
O -1.787 0.076 1.117
O 3.188 -0.213 1.879
C -1.158 -1.113 -0.848
H -1.466 2.695 -1.795
H 4.220 -2.154 -0.241
H -2.625 1.858 -0.778
H -1.146 3.168 0.700
H -2.732 0.990 -3.089
H -1.440 -2.020 -0.314
H 0.820 0.279 1.624
C -1.700 1.727 -1.347
C -2.299 -0.647 -1.742
C -1.939 0.670 -2.413
H 0.163 -2.651 1.133
C -0.706 2.194 0.905
C -0.717 -0.074 0.175
H -2.607 1.752 1.932
H 1.721 -1.690 -0.488

Frequencies (harmonic, cm-1): 33, 48, 55, 98, 111, 112, 161, 177, 217, 227, 240, 284, 317, 333, 358, 366, 423, 439, 470, 481, 503, 563, 611, 662, 738, 755, 800, 819, 822, 847, 867, 891, 918, 923, 946, 962, 968, 979, 999, 1020, 1032, 1055, 1067, 1082, 1104, 1112, 1140, 1155, 1164, 1187, 1190, 1210, 1231, 1247, 1248, 1268, 1281, 1300, 1315, 1324, 1328, 1356, 1374, 1382, 1384, 1390, 1393, 1396, 1405, 1408, 1410, 1458, 1475, 1478, 1486, 1487, 1495, 1505, 1510, 1511, 1515, 1537, 1775, 3009, 3022, 3022, 3030, 3034, 3038, 3040, 3042, 3054, 3061, 3067, 3071, 3075, 3079, 3085, 3088, 3094, 3112, 3112, 3117, 3134, 3162
Zero-point energy: 874.8 kJ/mol
Entropy at 298.15 K (vibrations below 60 cm^-1 counted as 60): 515.3 J/(mol K)
Rotational constants (GHz): 0.956, 0.398, 0.368

CC(=O)C[C@H](C)[C@]12CCCC[C@@H]1CCO2, C13H22O2:

37
C13H22O2
C 1.567 -1.193 -4.047
O 2.144 0.660 -2.673
H -0.524 -1.136 3.562
H 2.001 -2.160 -3.786
H -2.727 0.462 0.181
C 0.621 -0.089 -0.418
H 0.581 -1.884 -1.632
H 2.190 -0.703 -4.788
C 1.871 -0.628 0.275
H 1.759 -1.681 0.534
H 2.718 -0.537 -0.404
O -1.139 -1.558 0.404
C -0.691 0.189 1.847
H 0.575 -1.386 -4.454
C -0.730 -2.160 1.643
H -0.509 -0.667 -2.202
H -0.773 3.577 1.441
H 0.932 -1.086 2.577
H -2.251 2.795 -0.437
H -1.878 0.503 -1.351
C -1.426 2.183 -0.069
C -0.711 -0.191 0.365
C 0.482 -0.804 -1.761
H -0.100 1.818 3.142
C -0.153 -1.053 2.542
H 2.121 -0.073 1.177
C -1.769 0.700 -0.284
C -0.159 1.591 2.077
H -2.079 2.526 1.953
H 0.809 0.963 -0.634
H -0.002 -2.947 1.438
C 1.473 -0.341 -2.807
H 0.845 1.707 1.665
H -1.613 -2.618 2.090
C -1.141 2.552 1.392
H -0.561 2.446 -0.680
H -1.754 0.223 2.119

Frequencies (harmonic, cm-1): 37, 45, 58, 101, 107, 145, 161, 207, 224, 248, 290, 301, 327, 352, 378, 392, 417, 435, 469, 494, 540, 558, 591, 620, 677, 743, 812, 818, 845, 850, 855, 883, 898, 932, 944, 959, 966, 981, 1002, 1012, 1031, 1056, 1086, 1096, 1110, 1125, 1135, 1145, 1173, 1187, 1191, 1194, 1223, 1243, 1254, 1267, 1289, 1298, 1312, 1318, 1347, 1357, 1372, 1374, 1382, 1387, 1389, 1397, 1402, 1412, 1429, 1453, 1474, 1486, 1493, 1498, 1504, 1505, 1513, 1515, 1531, 1540, 1769, 2985, 3022, 3036, 3039, 3040, 3041, 3042, 3045, 3048, 3073, 3075, 3076, 3081, 3082, 3086, 3090, 3098, 3114, 3115, 3128, 3145, 3163
Zero-point energy: 876.7 kJ/mol
Entropy at 298.15 K (vibrations below 60 cm^-1 counted as 60): 508.2 J/(mol K)
Rotational constants (GHz): 0.899, 0.439, 0.373

CC(=O)C[C@H](C)[C@@]12CCCC[C@@H]1CCO2, C13H22O2:

37
C13H22O2
H 2.887 -0.866 1.516
C 0.099 0.158 -0.033
C -0.141 0.436 -1.514
C -0.937 2.368 0.718
H 2.641 -1.339 -0.170
H -0.232 1.511 -1.683
C -3.083 -2.206 0.710
H -2.622 0.186 -0.239
C 0.922 -1.715 1.061
H 3.148 -0.148 -2.110
H -1.498 2.835 1.527
H -4.081 -1.873 0.419
C -0.898 0.856 0.910
H -1.087 -0.020 -1.809
H -0.557 0.651 1.929
H 0.587 -1.520 2.084
C 2.333 0.574 -2.050
H -3.152 -3.104 1.315
H 3.354 1.430 -0.342
H 1.076 -1.194 -2.135
C -2.293 0.245 0.800
H 1.542 1.059 1.302
H -1.422 2.640 -0.220
C 2.330 1.256 -0.677
O -1.939 -1.287 2.585
H 1.869 2.243 -0.769
H 1.033 -2.789 0.926
C -2.380 -1.116 1.468
H 0.760 -0.044 -3.414
C 0.998 -0.129 -2.354
H -2.523 -2.409 -0.203
H 2.541 1.329 -2.810
C 1.567 0.469 0.382
C 2.158 -0.909 0.708
O -0.056 -1.265 0.130
H 0.064 2.800 0.716
H -3.006 0.887 1.325

Frequencies (harmonic, cm-1): 48, 72, 85, 108, 156, 163, 183, 190, 200, 210, 264, 282, 308, 319, 358, 378, 436, 441, 498, 510, 514, 576, 608, 615, 650, 724, 769, 818, 846, 864, 876, 896, 914, 920, 952, 972, 977, 985, 1006, 1024, 1052, 1058, 1072, 1093, 1107, 1121, 1132, 1149, 1168, 1192, 1199, 1213, 1226, 1229, 1255, 1276, 1286, 1302, 1315, 1320, 1346, 1362, 1365, 1379, 1381, 1384, 1389, 1398, 1403, 1408, 1416, 1471, 1475, 1481, 1488, 1495, 1495, 1502, 1510, 1513, 1520, 1532, 1768, 3018, 3027, 3031, 3033, 3037, 3040, 3041, 3044, 3047, 3055, 3057, 3066, 3081, 3086, 3095, 3102, 3108, 3109, 3111, 3114, 3117, 3159
Zero-point energy: 876.5 kJ/mol
Entropy at 298.15 K (vibrations below 60 cm^-1 counted as 60): 501.9 J/(mol K)
Rotational constants (GHz): 1.012, 0.461, 0.427

CC(=O)C[C@H](C)[C@H]1[C@H]2CCC[C@@]2(NC(C)=O)CC[C@@]1(CN)C(N)=O, C18H31N3O3:

55
C18H31N3O3
C -0.761 -0.193 -0.814
H -0.975 -1.239 -0.581
N 0.213 3.402 1.884
H -1.965 -3.289 3.757
C -0.599 -1.663 3.600
C -2.101 0.477 -1.176
C -0.108 2.869 0.676
C -0.916 -3.089 3.979
H -2.579 -0.952 -2.729
H 0.124 -1.862 -3.489
H 0.998 -4.605 -1.832
O -0.392 -0.815 4.440
H -0.734 -3.244 5.038
H -2.916 0.132 -0.545
C 0.058 -0.213 -2.154
O -1.092 3.237 0.051
C 1.085 -2.485 -1.827
H -0.340 4.203 2.141
C -2.303 0.102 -2.640
H 0.924 -0.360 0.363
H 2.106 0.069 -1.554
H -1.345 -1.917 1.623
H 1.685 0.842 -3.076
H 0.389 -1.849 1.754
H 0.169 2.432 -1.761
H -2.100 1.670 1.628
H -0.741 -0.115 -4.195
N 0.391 -1.585 -2.562
C -1.970 0.657 1.997
H 0.842 -3.916 -3.461
C 1.040 1.940 -1.329
H 1.198 3.433 2.109
H 2.690 0.816 0.394
C 0.772 1.716 0.171
H 3.076 3.231 0.132
H -0.322 -3.783 3.384
H 1.875 2.633 -1.460
H -0.751 1.409 -3.329
H 1.937 1.219 1.925
H -2.717 0.027 1.515
C 0.074 0.325 0.370
C 1.327 0.637 -2.064
O 1.491 -2.260 -0.695
C -0.914 0.337 -3.216
H 3.742 2.676 1.500
C -0.559 0.111 1.763
H -2.033 1.558 -1.069
H -3.073 0.693 -3.134
C 2.116 1.589 0.915
H 0.089 0.607 2.489
N 2.857 2.849 1.043
H -2.176 0.655 3.067
C -0.532 -1.375 2.115
H 2.410 -3.933 -2.634
C 1.337 -3.815 -2.498

Frequencies (harmonic, cm-1): 34, 40, 43, 52, 57, 67, 76, 78, 102, 121, 123, 151, 153, 170, 178, 194, 204, 208, 237, 249, 260, 277, 295, 305, 311, 343, 347, 362, 373, 419, 429, 436, 450, 472, 484, 486, 520, 549, 565, 570, 588, 614, 627, 632, 644, 672, 698, 714, 754, 785, 818, 841, 849, 861, 869, 885, 904, 915, 939, 942, 957, 958, 970, 990, 1005, 1015, 1030, 1039, 1050, 1056, 1059, 1062, 1079, 1092, 1102, 1121, 1142, 1147, 1157, 1169, 1177, 1199, 1202, 1216, 1229, 1248, 1258, 1265, 1270, 1281, 1306, 1314, 1323, 1327, 1331, 1341, 1352, 1359, 1368, 1373, 1382, 1388, 1392, 1405, 1406, 1409, 1425, 1437, 1455, 1460, 1474, 1479, 1486, 1489, 1496, 1500, 1501, 1504, 1511, 1518, 1522, 1527, 1548, 1639, 1659, 1726, 1739, 1772, 3011, 3012, 3029, 3031, 3037, 3040, 3041, 3044, 3044, 3048, 3052, 3056, 3064, 3080, 3084, 3087, 3090, 3102, 3106, 3111, 3112, 3138, 3139, 3146, 3148, 3160, 3503, 3508, 3587, 3642, 3657
Zero-point energy: 1276.6 kJ/mol
Entropy at 298.15 K (vibrations below 60 cm^-1 counted as 60): 708.3 J/(mol K)
Rotational constants (GHz): 0.256, 0.222, 0.166

CC(=O)C[C@H](C)[C@@H]1[C@H]2CCC[C@]2(NC(C)=O)CC[C@@]1(CN)C(N)=O, C18H31N3O3:

55
C18H31N3O3
C 2.014 -1.961 -0.426
C -0.865 2.974 -0.927
C 3.350 3.662 0.320
H -0.433 3.905 -1.284
O 1.974 3.935 -1.616
H 0.307 -1.582 -3.597
H 3.143 4.595 0.843
C -1.894 -1.562 1.173
H 1.706 -3.210 -2.014
H -0.445 -0.182 3.124
C 0.860 -1.045 -0.884
C -0.551 0.848 0.068
H 1.181 -0.050 0.948
H 0.049 -2.395 1.102
H 3.017 -3.639 -0.924
H -4.222 -4.017 1.969
C -2.422 -2.923 1.590
H 1.130 1.907 -2.762
H -2.217 -1.440 0.135
N 1.347 2.367 -0.101
C 0.177 1.862 -0.829
H -0.289 0.866 -2.660
H -0.568 -2.656 -1.028
C -0.381 -1.419 1.337
C 0.609 1.192 -2.126
H 4.223 3.816 -0.307
H -0.325 1.885 1.962
H 1.660 1.854 0.704
H -1.417 0.538 -0.528
C 0.291 -0.379 0.405
H -4.042 -2.518 2.904
C 2.172 3.339 -0.570
H -1.005 3.908 1.039
H -1.115 -1.140 -1.733
H -0.559 -2.923 -3.311
H -2.431 -0.796 1.737
H 3.557 2.886 1.053
H -2.520 3.233 0.478
C -1.090 1.732 1.200
C -0.252 -1.804 -1.631
C -1.444 3.070 0.502
H -0.487 -1.919 3.442
H -1.634 2.663 -1.637
H 1.872 -0.471 -2.714
C -3.889 -2.985 1.930
N 0.173 -2.334 -2.934
C -0.053 -1.148 2.803
H 2.410 0.382 -1.296
O 2.723 -1.657 0.522
H 1.026 -1.153 2.955
O -1.717 -3.907 1.630
H -4.478 -2.420 1.208
C 1.517 0.010 -1.801
N 2.210 -3.085 -1.147
H -1.950 1.291 1.701

Frequencies (harmonic, cm-1): 20, 33, 36, 49, 52, 55, 78, 82, 85, 106, 129, 133, 145, 167, 177, 189, 201, 221, 237, 251, 255, 269, 294, 306, 327, 333, 364, 374, 391, 402, 408, 444, 448, 461, 475, 476, 490, 531, 540, 582, 608, 629, 636, 641, 672, 684, 710, 737, 768, 797, 816, 828, 848, 858, 864, 865, 904, 918, 924, 965, 966, 972, 985, 1000, 1004, 1010, 1026, 1037, 1040, 1059, 1068, 1078, 1084, 1100, 1107, 1121, 1134, 1147, 1156, 1160, 1173, 1187, 1199, 1217, 1234, 1242, 1255, 1263, 1272, 1282, 1290, 1301, 1319, 1329, 1334, 1336, 1341, 1352, 1358, 1371, 1376, 1388, 1395, 1399, 1405, 1408, 1410, 1428, 1436, 1461, 1473, 1477, 1486, 1490, 1494, 1496, 1503, 1505, 1508, 1513, 1521, 1523, 1540, 1624, 1659, 1734, 1739, 1775, 3005, 3017, 3026, 3030, 3035, 3041, 3047, 3049, 3050, 3054, 3054, 3055, 3069, 3075, 3086, 3088, 3100, 3103, 3106, 3111, 3118, 3119, 3133, 3143, 3155, 3162, 3479, 3507, 3588, 3638, 3687
Zero-point energy: 1275.8 kJ/mol
Entropy at 298.15 K (vibrations below 60 cm^-1 counted as 60): 712.4 J/(mol K)
Rotational constants (GHz): 0.339, 0.179, 0.150